# Enthalpies of homolysis (computed, gas phase, 298.15 K, ±2 kJ/mol)

## C=CCC(C(=O)O)c1ccncc1

bond	radicals formed	enthalpy of homolysis (kJ/mol)
C-H	C=CCC(C(=O)O)c1[c]cncc1 + hydrogen atom ([H])	474
C-H	[CH]=CCC(C(=O)O)c1ccncc1 + hydrogen atom ([H])	464
O-H	C=CCC(C([O])=O)c1ccncc1 + hydrogen atom ([H])	461
C-O	C=CCC([C]=O)c1ccncc1 + hydroxyl radical ([OH])	459
C-H	C=[C]CC(C(=O)O)c1ccncc1 + hydrogen atom ([H])	453
C-H	C=CCC(C(=O)O)c1c[c]ncc1 + hydrogen atom ([H])	449
C-C	vinyl radical ([CH]=C) + [CH2]C(C(=O)O)c1ccncc1	426
C-C	C=CC[CH]C(=O)O + [c]1ccncc1	399
C-H	C=C[CH]C(C(=O)O)c1ccncc1 + hydrogen atom ([H])	366
C-H	C=CC[C](C(=O)O)c1ccncc1 + hydrogen atom ([H])	363
C-C	C=CC[CH]c1ccncc1 + O=[C]O	334
C-C	allyl radical ([CH2]C=C) + O=C(O)[CH]c1ccncc1	254

## C=CCC(CC(=C)C)C(=O)O

bond	radicals formed	enthalpy of homolysis (kJ/mol)
C-H	[CH]=C(C)CC(CC=C)C(=O)O + hydrogen atom ([H])	468
C-H	[CH]=CCC(CC(=C)C)C(=O)O + hydrogen atom ([H])	466
O-H	C=CCC(CC(=C)C)C([O])=O + hydrogen atom ([H])	457
C-O	C=CCC([C]=O)CC(=C)C + hydroxyl radical ([OH])	455
C-H	C=[C]CC(CC(=C)C)C(=O)O + hydrogen atom ([H])	451
C-C	vinyl radical ([CH]=C) + [CH2]C(CC(=C)C)C(=O)O	423
C-C	C=[C]CC(CC=C)C(=O)O + methyl radical ([CH3])	417
C-C	[CH2]C(CC=C)C(=O)O + C=[C]C	414
C-C	C=CC[CH]CC(=C)C + O=[C]O	382
C-H	C=CC[C](CC(=C)C)C(=O)O + hydrogen atom ([H])	377
C-H	[CH2]C(=C)CC(CC=C)C(=O)O + hydrogen atom ([H])	371
C-H	C=CCC([CH]C(=C)C)C(=O)O + hydrogen atom ([H])	366
C-H	C=C[CH]C(CC(=C)C)C(=O)O + hydrogen atom ([H])	364
C-C	C=CC[CH]C(=O)O + [CH2]C(=C)C	293
C-C	allyl radical ([CH2]C=C) + C=C(C)C[CH]C(=O)O	287

## C=CCC(CC=O)C(=O)O

bond	radicals formed	enthalpy of homolysis (kJ/mol)
C-H	[CH]=CCC(CC=O)C(=O)O + hydrogen atom ([H])	467
O-H	C=CCC(CC=O)C([O])=O + hydrogen atom ([H])	459
C-O	C=CCC([C]=O)CC=O + hydroxyl radical ([OH])	457
C-H	C=[C]CC(CC=O)C(=O)O + hydrogen atom ([H])	451
C-C	vinyl radical ([CH]=C) + [CH2]C(CC=O)C(=O)O	420
C-C	C=CC[CH]CC=O + O=[C]O	384
C-H	C=CCC([CH]C=O)C(=O)O + hydrogen atom ([H])	384
C-H	C=CC[C](CC=O)C(=O)O + hydrogen atom ([H])	384
C-H	C=CCC(C[C]=O)C(=O)O + hydrogen atom ([H])	377
C-H	C=C[CH]C(CC=O)C(=O)O + hydrogen atom ([H])	371
C-C	[CH2]C(CC=C)C(=O)O + formyl radical ([CH]=O)	353
C-C	C=CC[CH]C(=O)O + [CH2]C=O	320
C-C	allyl radical ([CH2]C=C) + O=CC[CH]C(=O)O	288

## C=CCC(CCc1ccccc1)C(=O)O

bond	radicals formed	enthalpy of homolysis (kJ/mol)
C-H	C=CCC(CCc1cc[c]cc1)C(=O)O + hydrogen atom ([H])	472
C-H	C=CCC(CCc1c[c]ccc1)C(=O)O + hydrogen atom ([H])	471
C-H	C=CCC(CCc1[c]cccc1)C(=O)O + hydrogen atom ([H])	470
C-H	[CH]=CCC(CCc1ccccc1)C(=O)O + hydrogen atom ([H])	467
C-O	C=CCC([C]=O)CCc1ccccc1 + hydroxyl radical ([OH])	458
O-H	C=CCC(CCc1ccccc1)C([O])=O + hydrogen atom ([H])	456
C-H	C=[C]CC(CCc1ccccc1)C(=O)O + hydrogen atom ([H])	453
C-C	[CH2]CC(CC=C)C(=O)O + phenyl radical ([c]1ccccc1)	434
C-C	vinyl radical ([CH]=C) + [CH2]C(CCc1ccccc1)C(=O)O	425
C-H	C=CCC([CH]Cc1ccccc1)C(=O)O + hydrogen atom ([H])	418
C-C	C=CC[CH]CCc1ccccc1 + O=[C]O	387
C-H	C=CC[C](CCc1ccccc1)C(=O)O + hydrogen atom ([H])	377
C-H	C=CCC(C[CH]c1ccccc1)C(=O)O + hydrogen atom ([H])	371
C-H	C=C[CH]C(CCc1ccccc1)C(=O)O + hydrogen atom ([H])	363
C-C	C=CC[CH]C(=O)O + [CH2]Cc1ccccc1	353
C-C	[CH2]C(CC=C)C(=O)O + benzyl radical ([CH2]c1ccccc1)	330
C-C	allyl radical ([CH2]C=C) + O=C(O)[CH]CCc1ccccc1	287